## Computed reaction thermochemistry (gas phase, 298.15 K, ±2 kJ/mol)

| reaction | type | ΔH (kJ/mol) | Gibbs energy of reaction (kJ/mol) |
| --- | --- | --- | --- |
| C=C(C)C(=O)OC + hydrogen chloride (Cl) ⇌ COC(=O)C(C)CCl | reverse of the loss of hydrogen chloride | -51 | -6 |
| COC(=O)C(CCl)CCl + hydrogen chloride (Cl) ⇌ COC(=O)C(C)CCl + chlorine (ClCl) | reverse of the chlorination of a saturated carbon | 114 | 111 |
| CC(C)CCl + methyl formate (COC=O) ⇌ COC(=O)C(C)CCl + methane (C) | reverse of the exchange of groups with methane | -34 | -25 |
| COC(=O)C(C)(Cl)CCl + hydrogen chloride (Cl) ⇌ COC(=O)C(C)CCl + chlorine (ClCl) | reverse of the chlorination of a saturated carbon | 118 | 115 |
| CC(CCl)C(=O)O + methanol (CO) ⇌ COC(=O)C(C)CCl + water (O) | reverse of the hydrolysis of the C(=O)-O bond | -22 | -16 |
| COC(=O)C(C)CO + hydrogen chloride (Cl) ⇌ COC(=O)C(C)CCl + water (O) | reverse of the exchange of chlorine for hydroxyl | -16 | -20 |
| dimethyl ether (COC) + Cc1ccc(N)s1 ⇌ COCc1ccc(N)s1 + methane (C) | reverse of the exchange of groups with methane | -21 | -14 |
| COC(Cl)c1ccc(N)s1 + hydrogen chloride (Cl) ⇌ COCc1ccc(N)s1 + chlorine (ClCl) | reverse of the chlorination of a saturated carbon | 136 | 134 |
| Nc1ccc(COCCl)s1 + hydrogen chloride (Cl) ⇌ COCc1ccc(N)s1 + chlorine (ClCl) | reverse of the chlorination of a saturated carbon | 139 | 135 |
| COCc1sc(N)cc1Cl + hydrogen chloride (Cl) ⇌ COCc1ccc(N)s1 + chlorine (ClCl) | reverse of the chlorination of the aromatic ring | 120 | 118 |
| COCc1cc(Cl)c(N)s1 + hydrogen chloride (Cl) ⇌ COCc1ccc(N)s1 + chlorine (ClCl) | reverse of the chlorination of the aromatic ring | 123 | 120 |
| COCc1sc(N)cc1[N+](=O)[O-] + water (O) ⇌ COCc1ccc(N)s1 + nitric acid (O[N+](=O)[O-]) | reverse of the nitration of the aromatic ring with nitric acid | 126 | 120 |
| COCc1cc([N+](=O)[O-])c(N)s1 + water (O) ⇌ COCc1ccc(N)s1 + nitric acid (O[N+](=O)[O-]) | reverse of the nitration of the aromatic ring with nitric acid | 148 | 140 |
| N#CCc1occc1[N+](=O)[O-] + water (O) ⇌ 2-cyanomethylfuran (N#CCc1ccco1) + nitric acid (O[N+](=O)[O-]) | reverse of the nitration of the aromatic ring with nitric acid | 114 | 108 |
| N#CCc1occc1Cl + hydrogen chloride (Cl) ⇌ 2-cyanomethylfuran (N#CCc1ccco1) + chlorine (ClCl) | reverse of the chlorination of the aromatic ring | 113 | 111 |
| N#CCc1ccc(Cl)o1 + hydrogen chloride (Cl) ⇌ 2-cyanomethylfuran (N#CCc1ccco1) + chlorine (ClCl) | reverse of the chlorination of the aromatic ring | 109 | 106 |
| NC(=O)Cc1ccco1 ⇌ 2-cyanomethylfuran (N#CCc1ccco1) + water (O) | reverse of the addition of water to the C≡N bond | 88 | 41 |
| hydrogen cyanide (C#N) + 2-ethylfuran (CCc1ccco1) ⇌ 2-cyanomethylfuran (N#CCc1ccco1) + methane (C) | reverse of the exchange of groups with methane | -24 | -22 |
| N#CC(Cl)c1ccco1 + hydrogen chloride (Cl) ⇌ 2-cyanomethylfuran (N#CCc1ccco1) + chlorine (ClCl) | reverse of the chlorination of a saturated carbon | 99 | 96 |
| acetonitrile (CC#N) + 2-methylfuran (Cc1ccco1) ⇌ 2-cyanomethylfuran (N#CCc1ccco1) + methane (C) | reverse of the exchange of groups with methane | 11 | 16 |
| N#CCc1cc([N+](=O)[O-])co1 + water (O) ⇌ 2-cyanomethylfuran (N#CCc1ccco1) + nitric acid (O[N+](=O)[O-]) | reverse of the nitration of the aromatic ring with nitric acid | 112 | 106 |
| COc1nc(F)ccc1[N+](=O)[O-] + water (O) ⇌ COc1cccc(F)n1 + nitric acid (O[N+](=O)[O-]) | reverse of the nitration of the aromatic ring with nitric acid | 97 | 91 |
| COc1nc(F)ccc1Cl + hydrogen chloride (Cl) ⇌ COc1cccc(F)n1 + chlorine (ClCl) | reverse of the chlorination of the aromatic ring | 110 | 108 |
| COc1cc([N+](=O)[O-])cc(F)n1 + water (O) ⇌ COc1cccc(F)n1 + nitric acid (O[N+](=O)[O-]) | reverse of the nitration of the aromatic ring with nitric acid | 112 | 107 |
| COc1ccc(Cl)c(F)n1 + hydrogen chloride (Cl) ⇌ COc1cccc(F)n1 + chlorine (ClCl) | reverse of the chlorination of the aromatic ring | 107 | 105 |
| Fc1cccc(OCCl)n1 + hydrogen chloride (Cl) ⇌ COc1cccc(F)n1 + chlorine (ClCl) | reverse of the chlorination of a saturated carbon | 121 | 119 |
| CN=CCC(C)(C)S + water (O) ⇌ CC(C)(S)CC=O + methylamine (CN) | reverse of the imine formation with methylamine | 24 | 20 |
| CC(C)(S)CCO ⇌ CC(C)(S)CC=O + hydrogen ([H][H]) | reverse of the hydrogenation of the C=O bond | 75 | 38 |
| CC(C)(S)CC(O)O ⇌ CC(C)(S)CC=O + water (O) | reverse of the hydration of the carbonyl group | 30 | -21 |
| CC(C)(S)CC(O)C#N ⇌ CC(C)(S)CC=O + hydrogen cyanide (C#N) | reverse of the addition of hydrogen cyanide to the carbonyl group | 57 | 9 |
| formaldehyde (C=O) + CCC(C)(C)S ⇌ CC(C)(S)CC=O + methane (C) | reverse of the exchange of groups with methane | -41 | -36 |
| CC(C)(S)CC(=O)O + water (O) ⇌ CC(C)(S)CC=O + hydrogen peroxide (OO) | reverse of the oxidation of the C(=O)-H group with hydrogen peroxide | 375 | 369 |
| ethane (CC) + CC(S)CC=O ⇌ CC(C)(S)CC=O + methane (C) | reverse of the exchange of groups with methane | -15 | -10 |
| CC(C)(S)C(Cl)C=O + hydrogen chloride (Cl) ⇌ CC(C)(S)CC=O + chlorine (ClCl) | reverse of the chlorination of a saturated carbon | 120 | 118 |
| CC(O)(C#N)c1cocc1F ⇌ CC(=O)c1cocc1F + hydrogen cyanide (C#N) | reverse of the addition of hydrogen cyanide to the carbonyl group | 31 | -17 |
| CC(=O)c1c(F)coc1[N+](=O)[O-] + water (O) ⇌ CC(=O)c1cocc1F + nitric acid (O[N+](=O)[O-]) | reverse of the nitration of the aromatic ring with nitric acid | 79 | 74 |
| CC(=NO)c1cocc1F + water (O) ⇌ CC(=O)c1cocc1F + hydroxylamine (NO) | reverse of the oxime formation | 46 | 37 |
| ethane (CC) + O=Cc1cocc1F ⇌ CC(=O)c1cocc1F + methane (C) | reverse of the exchange of groups with methane | -44 | -41 |
| CC(=O)c1c(F)coc1Cl + hydrogen chloride (Cl) ⇌ CC(=O)c1cocc1F + chlorine (ClCl) | reverse of the chlorination of the aromatic ring | 104 | 102 |
| CC(O)c1cocc1F ⇌ CC(=O)c1cocc1F + hydrogen ([H][H]) | reverse of the hydrogenation of the C=O bond | 51 | 14 |
| CC(O)(O)c1cocc1F ⇌ CC(=O)c1cocc1F + water (O) | reverse of the hydration of the carbonyl group | 13 | -36 |
| acetaldehyde (CC=O) + Cc1cocc1F ⇌ CC(=O)c1cocc1F + methane (C) | reverse of the exchange of groups with methane | -37 | -27 |
| CC(C)Cl + ethanol (CCO) ⇌ CC(C)(Cl)CO + methane (C) | reverse of the exchange of groups with methane | -31 | -19 |
| CC(C)(O)CO + hydrogen chloride (Cl) ⇌ CC(C)(Cl)CO + water (O) | reverse of the exchange of chlorine for hydroxyl | -19 | -21 |
| CC(C)(Cl)C(O)Cl + hydrogen chloride (Cl) ⇌ CC(C)(Cl)CO + chlorine (ClCl) | reverse of the chlorination of a saturated carbon | 132 | 129 |
| CC(C)=CO + hydrogen chloride (Cl) ⇌ CC(C)(Cl)CO | reverse of the loss of hydrogen chloride | -63 | -14 |
| CC(C)(Cl)C=O + hydrogen ([H][H]) ⇌ CC(C)(Cl)CO | reverse of the loss of hydrogen from the alcohol | -86 | -47 |
| C=C(C)CO + hydrogen chloride (Cl) ⇌ CC(C)(Cl)CO | reverse of the loss of hydrogen chloride | -82 | -35 |
| CC(Cl)(CO)CCl + hydrogen chloride (Cl) ⇌ CC(C)(Cl)CO + chlorine (ClCl) | reverse of the chlorination of a saturated carbon | 112 | 110 |
| C=NCO + propane (CCC) ⇌ CCC=NCO + methane (C) | reverse of the exchange of groups with methane | -35 | -30 |
| CCCNCO ⇌ CCC=NCO + hydrogen ([H][H]) | reverse of the hydrogenation of the C=N bond | 92 | 55 |
| OCN=CCCCl + hydrogen chloride (Cl) ⇌ CCC=NCO + chlorine (ClCl) | reverse of the chlorination of a saturated carbon | 120 | 118 |
| CCC=NC=O + hydrogen ([H][H]) ⇌ CCC=NCO | reverse of the loss of hydrogen from the alcohol | -55 | -19 |
| CC(Cl)C=NCO + hydrogen chloride (Cl) ⇌ CCC=NCO + chlorine (ClCl) | reverse of the chlorination of a saturated carbon | 125 | 122 |